## Calculated isomers of C5H9F3N2O (gas phase, 298.15 K, machine-learned potential, ±2 kJ/mol)

| isomer | relative enthalpy (kJ/mol) |
| --- | --- |
| N[C@H]1CC[C@H](OC(F)(F)F)N1 | 0.0 |
| FC(F)(F)O[C@H]1CCNCN1 | 29.0 |